Bond strengths of CC(C)(C)CCc1cccc(N)c1, computed (gas phase, 298.15 K, from a machine-learned potential, ±2 kJ/mol)

bond,radicals formed,bond dissociation enthalpy (kJ/mol)
C-C,methyl radical ([CH3]) + C[C](C)CCc1cccc(N)c1,360.4
C-C,tert-butyl radical (C[C](C)C) + [CH2]Cc1cccc(N)c1,361.7
C-C,[CH2]C(C)(C)C + [CH2]c1cccc(N)c1,323.0
C-C,[CH2]CC(C)(C)C + Nc1c[c]ccc1,427.0
C-N,CC(C)(C)CCc1c[c]ccc1 + amino radical ([NH2]),434.4
C-H,[CH2]C(C)(C)CCc1cccc(N)c1 + hydrogen atom ([H]),426.5
C-H,CC(C)(C)[CH]Cc1cccc(N)c1 + hydrogen atom ([H]),416.6
C-H,CC(C)(C)C[CH]c1cccc(N)c1 + hydrogen atom ([H]),363.8
C-H,CC(C)(C)CCc1[c]ccc(N)c1 + hydrogen atom ([H]),475.0
C-H,CC(C)(C)CCc1c[c]cc(N)c1 + hydrogen atom ([H]),469.8
C-H,CC(C)(C)CCc1cc[c]c(N)c1 + hydrogen atom ([H]),474.6
N-H,CC(C)(C)CCc1cccc([NH])c1 + hydrogen atom ([H]),379.2
C-H,CC(C)(C)CCc1[c]c(N)ccc1 + hydrogen atom ([H]),473.1